# Effects of one substituent, computed (isolated molecules, 298.15 K, machine-learned potential, ±2 kJ/mol)

## Bond dissociation enthalpy

substituent: molecule | product | bond dissociation enthalpy (kJ/mol)
- vinyl: C=CCCCCP(=O)(OC)OC | C=C[CH]CCCP(=O)(OC)OC + [H] | 355.5
- cyano: COP(=O)(CCCCC#N)OC | COP(=O)(CCC[CH]C#N)OC + [H] | 390.7
- methoxy: COCCCCP(=O)(OC)OC | CO[CH]CCCP(=O)(OC)OC + [H] | 400.0
- nitro: COP(=O)(CCCC[N+](=O)[O-])OC | COP(=O)(CCC[CH][N+](=O)[O-])OC + [H] | 405.3
- aminomethyl: COP(=O)(CCCCCN)OC | COP(=O)(CCC[CH]CN)OC + [H] | 415.5
- fluoro: COP(=O)(CCCCF)OC | COP(=O)(CCC[CH]F)OC + [H] | 415.8
- H: CCCCP(=O)(OC)OC | [CH2]CCCP(=O)(OC)OC + [H] | 426.1
- trifluoromethyl: COP(=O)(CCCCC(F)(F)F)OC | COP(=O)(CCC[CH]C(F)(F)F)OC + [H] | 427.5

## Hydrolysis of the C(=O)-N bond with O

substituent: molecule | product | reaction enthalpy (kJ/mol)
- methoxy: C=CCC(=O)N(C)COC | C=CCC(=O)O + CNCOC | 19.9
- methylsulfinyl: C=CCC(=O)N(C)CS(C)=O | C=CCC(=O)O + CNCS(C)=O | 23.4
- H: C=CCC(=O)N(C)C | C=CCC(=O)O + CNC | 23.6
- mercapto: C=CCC(=O)N(C)CS | C=CCC(=O)O + CNCS | 23.6
- carboxy: C=CCC(=O)N(C)CC(=O)O | C=CCC(=O)O + CNCC(=O)O | 24.2
- aminomethyl: C=CCC(=O)N(C)CCN | C=CCC(=O)O + CNCCN | 24.5
- amino: C=CCC(=O)N(C)CN | C=CCC(=O)O + CNCN | 25.9
- phenyl: C=CCC(=O)N(C)Cc1ccccc1 | C=CCC(=O)O + CNCc1ccccc1 | 28.0

## Proton affinity

substituent: molecule | product | proton affinity (kJ/mol)
- trifluoromethyl: FC(F)(F)C1CN(Br)CCO1 | FC(F)(F)C1CN(Br)CC[OH+]1 | 752.0
- nitro: O=[N+]([O-])C1CN(Br)CCO1 | O=[N+]([O-])C1CN(Br)CC[OH+]1 | 759.2
- mercapto: SC1CN(Br)CCO1 | SC1CN(Br)CC[OH+]1 | 793.3
- vinyl: C=CC1CN(Br)CCO1 | C=CC1CN(Br)CC[OH+]1 | 812.6
- methylthio: CSC1CN(Br)CCO1 | CSC1CN(Br)CC[OH+]1 | 819.2
- acetoxy: CC(=O)OC1CN(Br)CCO1 | CC(=O)OC1CN(Br)CC[OH+]1 | 824.6
- cyclopropyl: BrN1CCOC(C2CC2)C1 | BrN1CC[OH+]C(C2CC2)C1 | 831.3
- benzyl: BrN1CCOC(Cc2ccccc2)C1 | BrN1CC[OH+]C(Cc2ccccc2)C1 | 840.5